# Computed bond dissociation enthalpies (gas phase, 298.15 K, ±0.6 kcal/mol)

## COc1ccc(-c2cnn[nH]2)cc1

bond	radicals formed	bond dissociation enthalpy (kcal/mol)
C-O	[CH3] + [O]c1ccc(-c2cnn[nH]2)cc1	63.8
N-H	COc1ccc(C2=CN=N[N]2)cc1 + [H]	96.1
C-H	[CH2]Oc1ccc(-c2cnn[nH]2)cc1 + [H]	98.0
C-O	C[O] + [c]1ccc(-c2cnn[nH]2)cc1	102.5
C-H	COc1c[c]c(-c2cnn[nH]2)cc1 + [H]	111.9
C-H	COc1[c]cc(-c2cnn[nH]2)cc1 + [H]	112.9
C-H	COc1ccc(-c2[c]nn[nH]2)cc1 + [H]	119.4
C-C	COc1cc[c]cc1 + [c]1cnn[nH]1	128.3

## C=CC(F)CP(C)C

bond	radicals formed	bond dissociation enthalpy (kcal/mol)
C-C	C=C[CH]F + [CH2]P(C)C	71.0
C-P	[CH2]C(F)C=C + C[P]C	74.0
C-P	C=CC(F)C[P]C + [CH3]	74.6
C-H	C=C[C](F)CP(C)C + [H]	81.9
C-H	C=CC(F)[CH]P(C)C + [H]	96.1
C-H	[CH2]P(C)CC(F)C=C + [H]	98.0
C-F	C=C[CH]CP(C)C + [F]	98.1
C-C	[CH]=C + CP(C)C[CH]F	100.1
C-H	C=[C]C(F)CP(C)C + [H]	109.7
C-H	[CH]=CC(F)CP(C)C + [H]	111.8

## CC(C)N1CCC(C2CC2)CC1

bond	radicals formed	bond dissociation enthalpy (kcal/mol)
C-N	C[CH]C + C1CC(C2CC2)CC[N]1	78.6
C-C	[CH3] + C[CH]N1CCC(C2CC2)CC1	80.8
C-H	CC(C)N1[CH]CC(C2CC2)CC1 + [H]	91.1
C-H	C[C](C)N1CCC(C2CC2)CC1 + [H]	92.2
C-H	CC(C)N1CC[C](C2CC2)CC1 + [H]	96.4
C-C	CC(C)N1CC[CH]CC1 + [CH]1CC1	98.6
C-H	CC(C)N1C[CH]C(C2CC2)CC1 + [H]	100.7
C-H	[CH2]C(C)N1CCC(C2CC2)CC1 + [H]	101.2
C-H	CC(C)N1CCC([C]2CC2)CC1 + [H]	106.6
C-H	CC(C)N1CCC(C2[CH]C2)CC1 + [H]	108.8

## COc1ccc(C(O)(CCC(=O)O)OC)cc1

bond	radicals formed	bond dissociation enthalpy (kcal/mol)
C-O	[CH3] + COC(O)(CCC(=O)O)c1ccc([O])cc1	62.5
C-O	COc1ccc([C](O)CCC(=O)O)cc1 + C[O]	80.2
C-C	CO[C](O)c1ccc(OC)cc1 + [CH2]CC(=O)O	81.4
C-O	COc1ccc(C([O])(O)CCC(=O)O)cc1 + [CH3]	83.5
C-C	[CH2]C(O)(OC)c1ccc(OC)cc1 + [CH2]C(=O)O	88.0
C-O	CO[C](CCC(=O)O)c1ccc(OC)cc1 + [OH]	91.9
C-C	[CH2]CC(O)(OC)c1ccc(OC)cc1 + O=[C]O	92.7
C-H	COc1ccc(C(O)(C[CH]C(=O)O)OC)cc1 + [H]	94.4
C-H	[CH2]OC(O)(CCC(=O)O)c1ccc(OC)cc1 + [H]	97.4
C-H	[CH2]Oc1ccc(C(O)(CCC(=O)O)OC)cc1 + [H]	97.4
C-H	COc1ccc(C(O)([CH]CC(=O)O)OC)cc1 + [H]	97.9
C-C	COc1cc[c]cc1 + CO[C](O)CCC(=O)O	99.7
C-O	C[O] + COC(O)(CCC(=O)O)c1cc[c]cc1	100.1
O-H	COc1ccc(C([O])(CCC(=O)O)OC)cc1 + [H]	107.0
O-H	COc1ccc(C(O)(CCC([O])=O)OC)cc1 + [H]	108.2
C-O	COc1ccc(C(O)(CC[C]=O)OC)cc1 + [OH]	109.1
C-H	COc1[c]cc(C(O)(CCC(=O)O)OC)cc1 + [H]	110.4
C-H	COc1c[c]c(C(O)(CCC(=O)O)OC)cc1 + [H]	112.8